Computed bond lengths and angles of c1ccc(O[C@@H]2C[C@H](CC[C@@H]3CCCCSC3)CS2)cc1 (gas phase, atoms numbered as in the SMILES, hydrogens last)

| bond | length (Å) |
| --- | --- |
| C1:C2 | 1.386 |
| C2:C3 | 1.395 |
| C3:C4 | 1.391 |
| C4-O5 | 1.366 |
| O5-C6 | 1.409 |
| C6-C7 | 1.520 |
| C7-C8 | 1.522 |
| C8-C9 | 1.524 |
| C9-C10 | 1.524 |
| C10-C11 | 1.532 |
| C11-C12 | 1.532 |
| C12-C13 | 1.535 |
| C13-C14 | 1.528 |
| C14-C15 | 1.521 |
| C15-S16 | 1.809 |
| S16-C17 | 1.807 |
| C8-C18 | 1.525 |
| C18-S19 | 1.815 |
| C4:C20 | 1.395 |
| C20:C21 | 1.385 |
| C21:C1 | 1.394 |
| S19-C6 | 1.839 |
| C17-C11 | 1.532 |

| angle | value (degrees) |
| --- | --- |
| C2-C1-C21 | 119.2 |
| C1-C2-C3 | 121.0 |
| C2-C3-C4 | 119.2 |
| C3-C4-O5 | 124.4 |
| C3-C4-C20 | 120.2 |
| O5-C4-C20 | 115.4 |
| C4-O5-C6 | 117.5 |
| O5-C6-C7 | 107.8 |
| O5-C6-S19 | 113.5 |
| C7-C6-S19 | 106.4 |
| C6-C7-C8 | 108.9 |
| C7-C8-C9 | 112.5 |
| C7-C8-C18 | 104.5 |
| C9-C8-C18 | 113.8 |